# Calculated geometry (isolated molecules, Å, at the energy minimum)

32
C9H13F4N3O3
C -1.718 1.351 -2.821
C -1.724 0.311 -1.721
O 1.483 2.087 1.595
H -1.126 0.988 -3.659
N -0.553 -4.046 -0.587
C 0.376 -2.002 0.790
H -3.153 -0.683 -2.715
F 1.485 4.020 2.548
F 3.136 2.695 2.954
H -2.223 -2.579 -1.340
H 2.871 0.555 1.738
H 2.517 -1.716 0.685
H 1.851 0.686 -0.533
N -2.278 -0.915 -2.255
H -1.544 -1.248 0.661
C -0.148 0.181 0.083
O -2.681 -1.750 -1.161
N -0.591 -0.964 0.844
H -2.307 0.654 -0.857
F 0.667 -2.454 2.075
H -2.729 1.571 -3.163
H 1.267 0.197 2.425
C 1.626 -1.373 0.163
C 1.823 2.752 2.704
H -1.271 2.268 -2.447
O -0.389 0.080 -1.309
C 1.363 0.132 0.265
C -0.113 -3.187 0.049
H 1.691 -1.663 -0.882
H -0.610 1.087 0.475
F 1.207 2.283 3.794
C 1.797 0.682 1.605

Structure: C[C@@H](NO)O[C@H]1N[C@@](F)(C#N)C[C@@H]1COC(F)(F)F

34
C11H13FN4O5
H 0.981 -2.381 -2.804
C 0.632 2.534 -1.757
O 1.652 -1.813 -0.351
C -0.987 -1.516 -2.887
C 1.754 1.304 -0.549
H -2.471 0.135 -0.319
N 0.369 2.994 -0.565
N 1.499 1.484 -1.818
N -1.175 1.287 2.218
C 0.212 -1.844 -2.266
H 1.627 -0.074 1.565
H 0.173 2.973 -2.626
C -1.211 -0.139 2.021
C -0.526 -0.809 -0.211
H -2.174 -0.481 1.635
N 2.574 0.359 -0.006
H -0.784 -1.894 3.165
H 2.771 -0.724 -1.728
O -0.196 -0.501 1.077
H -1.635 -0.636 4.070
C -1.921 -0.822 -2.145
F -3.080 -0.470 -2.725
H 0.087 -0.447 3.698
O -1.896 1.927 1.166
C 2.708 -0.918 -0.658
O 2.519 0.272 1.383
C -0.864 -0.822 3.324
C -1.724 -0.455 -0.824
H -1.229 2.476 0.731
H -1.704 1.505 3.055
O 1.153 2.157 0.270
H -1.193 -1.780 -3.912
C 0.451 -1.491 -0.949
H 3.607 -1.389 -0.278

Structure: C[C@@H](NO)Oc1cc(F)ccc1OCN(O)c1ncno1

31
C9H12N6O4
C 0.944 -0.719 -0.417
H 2.817 2.715 -1.599
C 1.128 -3.123 -0.164
N -2.871 1.093 1.199
N 0.105 -3.226 0.700
N 2.693 -3.545 -1.424
H -2.905 -0.235 3.515
O 2.183 3.430 -1.487
H -1.485 0.823 3.442
H -3.905 1.147 -0.382
O -2.958 1.150 -0.229
N 2.621 -2.229 -1.571
C -2.063 -0.028 1.561
H -2.382 1.946 1.456
H 0.460 2.143 0.080
C 0.460 1.789 -0.953
N -0.479 -2.110 1.026
C 1.596 -1.925 -0.745
H 0.223 3.718 -1.845
H -0.570 1.498 -1.169
C -1.927 -0.097 3.061
H 3.390 -4.065 -1.933
C 1.357 0.580 -1.030
H 0.974 2.528 -2.907
H -1.287 -0.933 3.324
N 1.864 -4.162 -0.623
C 0.934 2.896 -1.878
C -0.087 -0.909 0.501
H -2.504 -0.927 1.144
O 2.425 0.621 -1.614
O -0.752 0.157 0.958

Structure: C[C@@H](NO)Oc1nnc2n[nH]nc2c1C(=O)CCO

26
C8H10FN3O3S
S 0.029 -0.647 -1.257
C -1.751 -2.591 -1.766
H -1.579 -1.448 2.244
C -1.445 -1.557 -0.696
H -2.240 -0.823 -0.586
C 3.500 1.298 1.100
H -0.348 -2.751 0.476
H -1.912 -2.110 -2.726
O 1.156 -1.484 -0.941
N -1.218 -2.230 0.559
C -0.165 3.080 1.132
H -0.926 -3.296 -1.865
H -2.215 3.048 0.432
N 1.018 2.489 1.140
H 3.461 2.233 1.636
O -0.932 -1.246 1.565
C 0.052 0.831 -0.240
H -2.645 -3.136 -1.473
C -1.252 2.557 0.435
F 4.706 0.727 1.116
N -1.135 1.430 -0.253
C 1.163 1.341 0.450
H 2.631 -0.222 -0.040
H -0.257 3.999 1.696
C 2.484 0.717 0.466
O -0.181 -0.211 -2.605

Structure: C[C@@H](NO)S(=O)(=O)c1nccnc1/C=C/F

16
C3H6N4O2S
H 2.252 1.852 0.722
H -0.167 1.206 0.820
O 1.368 -0.024 -1.775
H 2.693 0.155 0.489
C -1.512 -1.158 0.331
N -2.324 -2.267 0.535
N 0.539 0.890 -1.053
N -2.171 -0.184 -0.231
C 0.587 0.576 0.349
C 1.962 0.825 0.935
O -3.437 -0.682 -0.385
H -0.399 0.720 -1.398
S 0.151 -1.169 0.790
H 1.967 0.560 -2.245
H 1.953 0.672 2.011
N -3.465 -1.973 0.108

Structure: C[C@@H](NO)Sc1nnon1